Calculated deprotonation enthalpies (isolated molecules, 298.15 K, machine-learned potential, ±2 kJ/mol):

CC(=O)C1CCCCC1C(C)=O

ion formed: atom | deprotonation enthalpy (kJ/mol)
CC(=O)[C-]1CCCCC1C(C)=O: C | 1500
[CH2-]C(=O)C1CCCCC1C(C)=O: C | 1504

CC(=O)OC(=N)CC(=O)O

CC(=O)OC(=N)CC(=O)[O-]: O | 1388
CC(=O)OC(=N)[CH-]C(=O)O: C | 1418
[CH2-]C(=O)OC(=N)CC(=O)O: C | 1432

NCC1CN(C(=O)CCO)CCCC(O)(S)C1

NCC1CN(C(=O)CCO)CCCC(O)([S-])C1: S | 1412
NCC1CN(C(=O)[CH-]CO)CCCC(O)(S)C1: C | 1513
NCC1CN(C(=O)CC[O-])CCCC(O)(S)C1: O | 1519

Nc1cccc(NCC2CCCCC2)c1

Nc1cccc([N-]CC2CCCCC2)c1: N | 1519
[NH-]c1cccc(NCC2CCCCC2)c1: N | 1538